## Computed vibrations of C=CN1CCOCC1, C6H11NO (gas phase, harmonic)

Harmonic vibrations (cm^-1): 104, 185, 250, 267, 303, 401, 415, 491, 543, 620, 715, 786, 829, 872, 888, 941, 997, 1012, 1055, 1081, 1101, 1148, 1174, 1195, 1238, 1260, 1305, 1326, 1343, 1370, 1376, 1401, 1419, 1433, 1466, 1490, 1495, 1498, 1508, 1682, 2967, 2972, 3003, 3005, 3085, 3089, 3115, 3117, 3162, 3178, 3266
Zero-point energy: 442 kJ/mol
Entropy at 298.15 K (vibrations below 60 cm^-1 counted as 60): 351.7 J/(mol K)
Rotational constants (GHz): 4.543, 1.499, 1.192